## Isomers of C14H20N3O6P (computed, isolated molecules, 298.15 K, ±0.3 kcal/mol)

isomer: enthalpy above the lowest of these (kcal/mol)
COC(=O)c1noc2c1[C@@]([N+](=O)[O-])(P(C)C)[C@@H](NC(C)=O)CCC2: 0.0
COC(=O)c1noc2c1[C@@]([N+](=O)[O-])(P(C)C)[C@H](NC(C)=O)CCC2: 3.7